## Heats of reaction (calculated, gas phase, 298.15 K, ±3 kJ/mol)

reaction: reaction enthalpy (kJ/mol), ΔG (kJ/mol)
- CC(CN)C1CC(Cl)C1 + Cl (hydrogen chloride) = CC(CN)C1CCC1 + ClCl (chlorine): 135.8, 133.9
- C#Cc1n[nH]c(S)c1[N+](=O)[O-] + O (water) = C#Cc1cc(S)[nH]n1 + O[N+](=O)[O-] (nitric acid): 107.5, 100.1
- CNC(=O)C1CCCN1C + O (water) = CN1CCCC1C(=O)O + CN (methylamine): 34.6, 34.1